Calculated conformers (isolated molecules, atoms numbered as in the SMILES, hydrogens last, from a machine-learned potential, ±0.4 kJ/mol)

**CS[C@]1(C(C)(C)C)CC[C@H](F)[C@@H](C(=O)Nc2cccs2)C1**

conformer	shape	energy above the lowest (kJ/mol)
1	C1-S2-C3-C4 -89°; S2-C3-C4-C5 -66°; C10-C12-C13-O14 153°; C12-C13-N15-C16 -178°; C13-N15-C16-C17 179°; S2 on C3 axial; C4 on C3 equatorial; F11 on C10 equatorial; C13 on C12 equatorial	0.0
2	C1-S2-C3-C4 90°; S2-C3-C4-C5 65°; C10-C12-C13-O14 74°; C12-C13-N15-C16 177°; C13-N15-C16-C17 -178°; S2 on C3 axial; C4 on C3 equatorial; F11 on C10 equatorial; C13 on C12 equatorial	2.4
3	C1-S2-C3-C4 90°; S2-C3-C4-C5 66°; C10-C12-C13-O14 88°; C12-C13-N15-C16 175°; C13-N15-C16-C17 -177°; S2 on C3 axial; C4 on C3 equatorial; F11 on C10 equatorial; C13 on C12 equatorial	2.5
4	C1-S2-C3-C4 -89°; S2-C3-C4-C5 54°; C10-C12-C13-O14 98°; C12-C13-N15-C16 177°; C13-N15-C16-C17 -1°; S2 on C3 axial; C4 on C3 equatorial; F11 on C10 equatorial; C13 on C12 equatorial	7.6

**CS[C@]1(C(C)(C)C)CC[C@@H](F)[C@@H](C(=O)Nc2cccs2)C1**

conformer	shape	energy above the lowest (kJ/mol)
1	C1-S2-C3-C4 90°; S2-C3-C4-C5 -174°; C10-C12-C13-O14 -149°; C12-C13-N15-C16 177°; C13-N15-C16-C17 -179°; S2 on C3 axial; C4 on C3 equatorial; F11 on C10 axial; C13 on C12 equatorial	0.0
2	C1-S2-C3-C4 90°; S2-C3-C4-C5 -174°; C10-C12-C13-O14 -54°; C12-C13-N15-C16 179°; C13-N15-C16-C17 180°; S2 on C3 axial; C4 on C3 equatorial; F11 on C10 axial; C13 on C12 equatorial	5.4
3	C1-S2-C3-C4 83°; S2-C3-C4-C5 -54°; C10-C12-C13-O14 145°; C12-C13-N15-C16 -179°; C13-N15-C16-C17 1°	21.5
4	C1-S2-C3-C4 -167°; S2-C3-C4-C5 71°; C10-C12-C13-O14 -146°; C12-C13-N15-C16 176°; C13-N15-C16-C17 1°	32.6
5	C1-S2-C3-C4 88°; S2-C3-C4-C5 -54°; C10-C12-C13-O14 -124°; C12-C13-N15-C16 178°; C13-N15-C16-C17 -6°	35.4

**CSC1(C(C)(C)C)CCCC1**

conformer	shape	energy above the lowest (kJ/mol)
1	C1-S2-C3-C4 -92°; S2-C3-C4-C5 55°	0.0
2	C1-S2-C3-C4 -172°; S2-C3-C4-C5 67°	3.0
3	C1-S2-C3-C4 -87°; S2-C3-C4-C5 176°	19.4

**CS[C@]1(C(C)(C)C)CCN[C@H]1F**

conformer	shape	energy above the lowest (kJ/mol)
1	C1-S2-C3-C4 -177°; S2-C3-C4-C5 -171°	0.0
2	C1-S2-C3-C4 -62°; S2-C3-C4-C5 84°	5.5
3	C1-S2-C3-C4 -94°; S2-C3-C4-C5 -176°	6.5
4	C1-S2-C3-C4 169°; S2-C3-C4-C5 173°	17.6
5	C1-S2-C3-C4 -83°; S2-C3-C4-C5 176°	23.3

**CSC1(C(C)(C)CC(C)(C)C)CC1**

conformer	shape	energy above the lowest (kJ/mol)
1	C1-S2-C3-C4 92°; S2-C3-C4-C5 -179°; C3-C4-C7-C8 60°; C4-C7-C8-C9 170°	0.0
2	C1-S2-C3-C4 -91°; S2-C3-C4-C5 178°; C3-C4-C7-C8 169°; C4-C7-C8-C9 -76°	1.4
3	C1-S2-C3-C4 92°; S2-C3-C4-C5 -173°; C3-C4-C7-C8 168°; C4-C7-C8-C9 167°	1.8
4	C1-S2-C3-C4 -89°; S2-C3-C4-C5 -172°; C3-C4-C7-C8 -72°; C4-C7-C8-C9 -73°	2.8
5	C1-S2-C3-C4 -96°; S2-C3-C4-C5 -67°; C3-C4-C7-C8 -168°; C4-C7-C8-C9 78°	4.7

**CS[C@]1(C(C)(C)CN(C)C)CCCOC1**

conformer	shape	energy above the lowest (kJ/mol)
1	C1-S2-C3-C4 -98°; S2-C3-C4-C5 175°; C3-C4-C7-N8 179°; C4-C7-N8-C9 -112°; S2 on C3 axial; C4 on C3 equatorial	0.0
2	C1-S2-C3-C4 -96°; S2-C3-C4-C5 -65°; C3-C4-C7-N8 174°; C4-C7-N8-C9 126°; S2 on C3 axial; C4 on C3 equatorial	2.1
3	C1-S2-C3-C4 90°; S2-C3-C4-C5 -54°; C3-C4-C7-N8 -173°; C4-C7-N8-C9 107°; S2 on C3 axial; C4 on C3 equatorial	8.7
4	C1-S2-C3-C4 91°; S2-C3-C4-C5 -53°; C3-C4-C7-N8 -65°; C4-C7-N8-C9 -100°; S2 on C3 axial; C4 on C3 equatorial	11.3